Calculated conformers (isolated molecules, atoms numbered as in the SMILES, hydrogens last, machine-learned potential, ±0.004 eV)

CC(=O)/C=C\C=N/C#N

conformer: shape | energy above the lowest (eV)
1: C1-C2-C4-C5 171°; C4-C5-C6-N7 179° | 0.000
2: C1-C2-C4-C5 0°; C4-C5-C6-N7 179° | 0.125
3: C1-C2-C4-C5 -13°; C4-C5-C6-N7 -61° | 0.284

CC(=O)/C=C/C=N/C(F)(F)F

1: C1-C2-C4-C5 -180°; C4-C5-C6-N7 180°; C6-N7-C8-F9 -119° | 0.000
2: C1-C2-C4-C5 0°; C4-C5-C6-N7 -180°; C6-N7-C8-F9 -60° | 0.013
3: C1-C2-C4-C5 179°; C4-C5-C6-N7 1°; C6-N7-C8-F9 122° | 0.069
4: C1-C2-C4-C5 0°; C4-C5-C6-N7 0°; C6-N7-C8-F9 -59° | 0.138

CC(=O)/C=C/C=N\C(F)(F)F

1: C1-C2-C4-C5 0°; C4-C5-C6-N7 -180°; C6-N7-C8-F9 -61° | 0.000
2: C1-C2-C4-C5 179°; C4-C5-C6-N7 178°; C6-N7-C8-F9 -179° | 0.039
3: C1-C2-C4-C5 -175°; C4-C5-C6-N7 -52°; C6-N7-C8-F9 -162° | 0.219
4: C1-C2-C4-C5 3°; C4-C5-C6-N7 55°; C6-N7-C8-F9 -80° | 0.248

CC(=O)/C=C/C=N\C1CC1

1: C1-C2-C4-C5 0°; C4-C5-C6-N7 178°; C6-N7-C8-C9 -146° | 0.000
2: C1-C2-C4-C5 180°; C4-C5-C6-N7 180°; C6-N7-C8-C9 -147° | 0.004
3: C1-C2-C4-C5 0°; C4-C5-C6-N7 -43°; C6-N7-C8-C9 -159° | 0.138

CC(=O)/C=C\C=N\C1CC1

1: C1-C2-C4-C5 -178°; C4-C5-C6-N7 -180°; C6-N7-C8-C9 147° | 0.000
2: C1-C2-C4-C5 -4°; C4-C5-C6-N7 179°; C6-N7-C8-C9 -147° | 0.101
3: C1-C2-C4-C5 1°; C4-C5-C6-N7 179°; C6-N7-C8-C9 34° | 0.246

CC(=O)/C=C/C=N/[C@H]1CO1

1: C1-C2-C4-C5 1°; C4-C5-C6-N7 179°; C6-N7-C8-C9 -77° | 0.000
2: C1-C2-C4-C5 179°; C4-C5-C6-N7 179°; C6-N7-C8-C9 -78° | 0.035
3: C1-C2-C4-C5 -178°; C4-C5-C6-N7 179°; C6-N7-C8-C9 148° | 0.108
4: C1-C2-C4-C5 -179°; C4-C5-C6-N7 -2°; C6-N7-C8-C9 -77° | 0.122
5: C1-C2-C4-C5 0°; C4-C5-C6-N7 -3°; C6-N7-C8-C9 -78° | 0.124